## Enthalpies of homolysis (computed, isolated molecules, 298.15 K, ±2 kJ/mol)

### OB(O)C=COc1ccccc1

| bond | radicals formed | enthalpy of homolysis (kJ/mol) |
| --- | --- | --- |
| B-O | hydroxyl radical, [OH] + O[B]C=COc1ccccc1 | 622.6 |
| C-B | O[B]O + [CH]=COc1ccccc1 | 515.2 |
| O-H | [O]B(O)C=COc1ccccc1 + hydrogen atom, [H] | 488.8 |
| C-H | OB(O)C=COc1[c]cccc1 + hydrogen atom, [H] | 480.8 |
| C-H | OB(O)C=COc1cc[c]cc1 + hydrogen atom, [H] | 475.6 |
| C-H | OB(O)C=COc1c[c]ccc1 + hydrogen atom, [H] | 472.6 |
| C-H | OB(O)[C]=COc1ccccc1 + hydrogen atom, [H] | 463.6 |
| C-H | OB(O)C=[C]Oc1ccccc1 + hydrogen atom, [H] | 452.4 |
| C-O | [CH]=CB(O)O + phenoxy radical, [O]c1ccccc1 | 341.3 |
| C-O | [O]C=CB(O)O + phenyl radical, [c]1ccccc1 | 325.2 |

### C=COCC=CCO

| bond | radicals formed | enthalpy of homolysis (kJ/mol) |
| --- | --- | --- |
| C-H | [CH]=COCC=CCO + hydrogen atom, [H] | 471.9 |
| C-H | C=[C]OCC=CCO + hydrogen atom, [H] | 460.8 |
| C-H | C=COCC=[C]CO + hydrogen atom, [H] | 459.7 |
| C-H | C=COC[C]=CCO + hydrogen atom, [H] | 457.3 |
| O-H | C=COCC=CC[O] + hydrogen atom, [H] | 439.5 |
| C-O | vinyl radical, [CH]=C + [O]CC=CCO | 423.4 |
| C-C | [CH2]OC=C + [CH]=CCO | 415.8 |
| C-C | [CH]=CCOC=C + [CH2]O | 411.0 |
| C-H | C=CO[CH]C=CCO + hydrogen atom, [H] | 346.9 |
| C-H | C=COCC=C[CH]O + hydrogen atom, [H] | 337.1 |
| C-O | [CH2]C=CCOC=C + hydroxyl radical, [OH] | 332.5 |
| C-O | C=C[O] + [CH2]C=CCO | 211.7 |